**Conformers, calculated (isolated molecules, atoms numbered as in the SMILES, hydrogens last, ±0.1 kcal/mol)**

COC(=O)[C@H](Oc1nccnn1)c1ncc[nH]1

conformer: shape, ΔE (kcal/mol)
1: C1-O2-C3-O4 -2°; O2-C3-C5-O6 -150°; C3-C5-O6-C7 62°; C5-O6-C7-N8 -179°; C3-C5-C13-N14 -121°, 0.00
2: C1-O2-C3-O4 0°; O2-C3-C5-O6 164°; C3-C5-O6-C7 -55°; C5-O6-C7-N8 169°; C3-C5-C13-N14 -119°; hydrogen bond N17-H···N12 2.13 Å, 0.29
3: C1-O2-C3-O4 -3°; O2-C3-C5-O6 -31°; C3-C5-O6-C7 -56°; C5-O6-C7-N8 178°; C3-C5-C13-N14 -131°; hydrogen bond N17-H···N12 2.29 Å, 0.55
4: C1-O2-C3-O4 1°; O2-C3-C5-O6 -156°; C3-C5-O6-C7 64°; C5-O6-C7-N8 3°; C3-C5-C13-N14 -109°, 1.21
5: C1-O2-C3-O4 7°; O2-C3-C5-O6 -165°; C3-C5-O6-C7 160°; C5-O6-C7-N8 -176°; C3-C5-C13-N14 20°; hydrogen bond N17-H···N12 2.24 Å, 1.64

COC(=O)[C@](Oc1nnno1)(c1cc(O)ncc1Br)S(C)(=O)=O

1: C1-O2-C3-O4 1°; O2-C3-C5-O6 156°; C3-C5-O6-C7 -166°; C5-O6-C7-N8 24°; C3-C5-C12-C13 -119°, 0.00
2: C1-O2-C3-O4 5°; O2-C3-C5-O6 30°; C3-C5-O6-C7 57°; C5-O6-C7-N8 -8°; C3-C5-C12-C13 -17°, 0.62
3: C1-O2-C3-O4 0°; O2-C3-C5-O6 -9°; C3-C5-O6-C7 -66°; C5-O6-C7-N8 -6°; C3-C5-C12-C13 -35°, 0.92
4: C1-O2-C3-O4 -3°; O2-C3-C5-O6 -167°; C3-C5-O6-C7 -68°; C5-O6-C7-N8 -13°; C3-C5-C12-C13 -33°, 1.03
5: C1-O2-C3-O4 1°; O2-C3-C5-O6 -165°; C3-C5-O6-C7 -71°; C5-O6-C7-N8 -14°; C3-C5-C12-C13 -173°, 2.34

COC(=O)[C@H](P(C)C)[Si@@](C)(CC#N)c1nc(O)nc(Cl)c1C

1: C1-O2-C3-O4 5°; O2-C3-C5-P6 -87°; C3-C5-P6-C7 -31°; C3-C5-Si9-C10 79°; C5-Si9-C11-C12 -178°, 0.00
2: C1-O2-C3-O4 6°; O2-C3-C5-P6 -87°; C3-C5-P6-C7 -30°; C3-C5-Si9-C10 78°; C5-Si9-C11-C12 -175°, 0.01
3: C1-O2-C3-O4 1°; O2-C3-C5-P6 -84°; C3-C5-P6-C7 -29°; C3-C5-Si9-C10 79°; C5-Si9-C11-C12 52°, 0.45
4: C1-O2-C3-O4 0°; O2-C3-C5-P6 -124°; C3-C5-P6-C7 57°; C3-C5-Si9-C10 -47°; C5-Si9-C11-C12 -172°, 1.10
5: C1-O2-C3-O4 1°; O2-C3-C5-P6 -115°; C3-C5-P6-C7 51°; C3-C5-Si9-C10 75°; C5-Si9-C11-C12 173°, 2.38